A relaxed molecule: calculated positions (Å); atoms in the order of the SMILES, hydrogens last

atom x y z
C1 -2.580 -3.896 2.046
C2 -1.770 -3.252 1.016
C3 -1.101 -2.728 0.159
C4 -0.293 -2.100 -0.852
C5 1.206 -2.192 -0.777
C6 0.535 -0.877 -0.483
C7 0.631 0.207 -1.471
C8 0.690 1.519 -1.208
P9 0.683 2.248 0.454
C10 2.115 3.384 0.254
C11 -0.667 3.474 0.211
H12 -2.083 -3.845 3.013
H13 -3.550 -3.411 2.137
H14 -2.745 -4.945 1.806
H15 -0.721 -2.085 -1.845
H16 1.745 -2.282 -1.708
H17 1.620 -2.734 0.059
H18 0.485 -0.582 0.555
H19 0.651 -0.116 -2.510
H20 0.753 2.204 -2.051
H21 2.153 4.069 1.100
H22 3.039 2.809 0.239
H23 2.045 3.965 -0.668
H24 -1.625 2.959 0.172
H25 -0.683 4.161 1.058
H26 -0.533 4.048 -0.706

SMILES: CC#C[C@@H]1C[C@H]1/C=C\P(C)C